Bonds broken and formed, calculated (gas phase, 298.15 K, bond dissociation enthalpies in kJ/mol, from a machine-learned potential, ±1.9 kJ/mol):

CC(C=O)C=O + chloromethane, CCl → methane, C + CC(Cl)(C=O)C=O
Broken: H-C in CC(C=O)C=O 347.0, C-Cl in chloromethane, CCl 349.7
Formed: H-C in methane, C 438.0, C-Cl in CC(Cl)(C=O)C=O 277.5
ΔH = 696.7 - 715.5 = -18.8 kJ/mol